**Heats of reaction, calculated (gas phase, 298.15 K, from a machine-learned potential, ±3 kJ/mol)**

{"reaction": "FC(F)(F)Oc1cc(Br)n[nH]1 + O[N+](=O)[O-] (nitric acid) ⇌ O=[N+]([O-])c1c(Br)n[nH]c1OC(F)(F)F + O (water)", "type": "nitration of the aromatic ring with nitric acid", "reaction_enthalpy_kj_per_mol": -83.4, "gibbs_energy_of_reaction_kj_per_mol": -76.4}
{"reaction": "FC(F)(F)Oc1cc(Br)n[nH]1 + Cl (hydrogen chloride) ⇌ FC(F)(F)Oc1cc(Cl)n[nH]1 + Br (hydrogen bromide)", "type": "exchange of bromine for chlorine", "reaction_enthalpy_kj_per_mol": 3.5, "gibbs_energy_of_reaction_kj_per_mol": 3.5}
{"reaction": "FC(F)(F)Oc1cc(Br)n[nH]1 + ClCl (chlorine) ⇌ FC(F)(F)Oc1[nH]nc(Br)c1Cl + Cl (hydrogen chloride)", "type": "chlorination of the aromatic ring", "reaction_enthalpy_kj_per_mol": -99.8, "gibbs_energy_of_reaction_kj_per_mol": -97.3}
{"reaction": "FC(F)(F)Oc1cc[nH]n1 + O[N+](=O)[O-] (nitric acid) ⇌ O=[N+]([O-])c1c[nH]nc1OC(F)(F)F + O (water)", "type": "nitration of the aromatic ring with nitric acid", "reaction_enthalpy_kj_per_mol": -96.8, "gibbs_energy_of_reaction_kj_per_mol": -90.7}
{"reaction": "FC(F)(F)Oc1cc[nH]n1 + ClCl (chlorine) ⇌ FC(F)(F)Oc1cc(Cl)[nH]n1 + Cl (hydrogen chloride)", "type": "chlorination of the aromatic ring", "reaction_enthalpy_kj_per_mol": -107.3, "gibbs_energy_of_reaction_kj_per_mol": -105.7}
{"reaction": "FC(F)(F)Oc1cc[nH]n1 + ClCl (chlorine) ⇌ FC(F)(F)Oc1n[nH]cc1Cl + Cl (hydrogen chloride)", "type": "chlorination of the aromatic ring", "reaction_enthalpy_kj_per_mol": -100.4, "gibbs_energy_of_reaction_kj_per_mol": -98.5}
{"reaction": "FC(F)(F)Oc1cc[nH]n1 + O[N+](=O)[O-] (nitric acid) ⇌ O=[N+]([O-])c1cc(OC(F)(F)F)n[nH]1 + O (water)", "type": "nitration of the aromatic ring with nitric acid", "reaction_enthalpy_kj_per_mol": -102.6, "gibbs_energy_of_reaction_kj_per_mol": -96.7}
{"reaction": "FC(F)(F)c1cc(-c2cccs2)[nH]n1 + O[N+](=O)[O-] (nitric acid) ⇌ O=[N+]([O-])c1c(C(F)(F)F)n[nH]c1-c1cccs1 + O (water)", "type": "nitration of the aromatic ring with nitric acid", "reaction_enthalpy_kj_per_mol": -91.3, "gibbs_energy_of_reaction_kj_per_mol": -82.6}
{"reaction": "FC(F)(F)c1cc(-c2cccs2)[nH]n1 + ClCl (chlorine) ⇌ FC(F)(F)c1cc(-c2sccc2Cl)[nH]n1 + Cl (hydrogen chloride)", "type": "chlorination of the aromatic ring", "reaction_enthalpy_kj_per_mol": -120.2, "gibbs_energy_of_reaction_kj_per_mol": -116.5}
{"reaction": "FC(F)(F)c1cc(-c2cccs2)[nH]n1 + C (methane) ⇌ Cc1cc(-c2cccs2)[nH]n1 + FC(F)F (fluoroform)", "type": "exchange of groups with methane", "reaction_enthalpy_kj_per_mol": 8.2, "gibbs_energy_of_reaction_kj_per_mol": -1.7}
{"reaction": "FC(F)(F)c1cc(-c2cccs2)[nH]n1 + ClCl (chlorine) ⇌ FC(F)(F)c1n[nH]c(-c2cccs2)c1Cl + Cl (hydrogen chloride)", "type": "chlorination of the aromatic ring", "reaction_enthalpy_kj_per_mol": -103.5, "gibbs_energy_of_reaction_kj_per_mol": -100.4}
{"reaction": "FC(F)(F)c1cc(-c2cccs2)[nH]n1 + O[N+](=O)[O-] (nitric acid) ⇌ O=[N+]([O-])c1csc(-c2cc(C(F)(F)F)n[nH]2)c1 + O (water)", "type": "nitration of the aromatic ring with nitric acid", "reaction_enthalpy_kj_per_mol": -114.9, "gibbs_energy_of_reaction_kj_per_mol": -108.6}
{"reaction": "FC(F)(F)c1cc(S)n[nH]1 + C (methane) ⇌ Cc1cc(S)n[nH]1 + FC(F)F (fluoroform)", "type": "exchange of groups with methane", "reaction_enthalpy_kj_per_mol": 3.1, "gibbs_energy_of_reaction_kj_per_mol": -6.6}
{"reaction": "FC(F)(F)c1cc(S)n[nH]1 + ClCl (chlorine) ⇌ FC(F)(F)c1[nH]nc(S)c1Cl + Cl (hydrogen chloride)", "type": "chlorination of the aromatic ring", "reaction_enthalpy_kj_per_mol": -103.3, "gibbs_energy_of_reaction_kj_per_mol": -101.1}
{"reaction": "FC(F)(F)c1cc(S)n[nH]1 + O[N+](=O)[O-] (nitric acid) ⇌ O=[N+]([O-])c1c(S)n[nH]c1C(F)(F)F + O (water)", "type": "nitration of the aromatic ring with nitric acid", "reaction_enthalpy_kj_per_mol": -98.8, "gibbs_energy_of_reaction_kj_per_mol": -89.2}
{"reaction": "FC(F)(F)c1cc[nH]n1 + ClCl (chlorine) ⇌ FC(F)(F)c1cc(Cl)[nH]n1 + Cl (hydrogen chloride)", "type": "chlorination of the aromatic ring", "reaction_enthalpy_kj_per_mol": -105.5, "gibbs_energy_of_reaction_kj_per_mol": -103.6}
{"reaction": "FC(F)(F)c1cc[nH]n1 + O[N+](=O)[O-] (nitric acid) ⇌ O=[N+]([O-])c1cc(C(F)(F)F)n[nH]1 + O (water)", "type": "nitration of the aromatic ring with nitric acid", "reaction_enthalpy_kj_per_mol": -100.1, "gibbs_energy_of_reaction_kj_per_mol": -94.1}
{"reaction": "FC(F)(F)c1cc[nH]n1 + ClCl (chlorine) ⇌ FC(F)(F)c1n[nH]cc1Cl + Cl (hydrogen chloride)", "type": "chlorination of the aromatic ring", "reaction_enthalpy_kj_per_mol": -98.8, "gibbs_energy_of_reaction_kj_per_mol": -96.2}
{"reaction": "FC(F)(F)c1cc[nH]n1 + O[N+](=O)[O-] (nitric acid) ⇌ O=[N+]([O-])c1c[nH]nc1C(F)(F)F + O (water)", "type": "nitration of the aromatic ring with nitric acid", "reaction_enthalpy_kj_per_mol": -93.4, "gibbs_energy_of_reaction_kj_per_mol": -86.2}
{"reaction": "FC(F)(F)c1ccc(-c2cc[nH]n2)cc1 + ClCl (chlorine) ⇌ FC(F)(F)c1ccc(-c2n[nH]cc2Cl)cc1 + Cl (hydrogen chloride)", "type": "chlorination of the aromatic ring", "reaction_enthalpy_kj_per_mol": -103.1, "gibbs_energy_of_reaction_kj_per_mol": -99.8}
{"reaction": "FC(F)(F)c1ccc(-c2cc[nH]n2)cc1 + ClCl (chlorine) ⇌ FC(F)(F)c1ccc(-c2cc(Cl)[nH]n2)cc1 + Cl (hydrogen chloride)", "type": "chlorination of the aromatic ring", "reaction_enthalpy_kj_per_mol": -108.6, "gibbs_energy_of_reaction_kj_per_mol": -106.1}
{"reaction": "FC(F)(F)c1ccc(-c2cc[nH]n2)cc1 + C (methane) ⇌ Cc1ccc(-c2cc[nH]n2)cc1 + FC(F)F (fluoroform)", "type": "exchange of groups with methane", "reaction_enthalpy_kj_per_mol": 24.6, "gibbs_energy_of_reaction_kj_per_mol": 14.1}
{"reaction": "FC(F)(F)c1ccc(-c2cc[nH]n2)cc1 + O[N+](=O)[O-] (nitric acid) ⇌ O=[N+]([O-])c1cc(-c2cc[nH]n2)ccc1C(F)(F)F + O (water)", "type": "nitration of the aromatic ring with nitric acid", "reaction_enthalpy_kj_per_mol": -94.7, "gibbs_energy_of_reaction_kj_per_mol": -87.2}
{"reaction": "FC(F)(F)c1ccc(-c2cc[nH]n2)cc1 + O[N+](=O)[O-] (nitric acid) ⇌ O=[N+]([O-])c1cc(C(F)(F)F)ccc1-c1cc[nH]n1 + O (water)", "type": "nitration of the aromatic ring with nitric acid", "reaction_enthalpy_kj_per_mol": -99.3, "gibbs_energy_of_reaction_kj_per_mol": -93.1}
{"reaction": "FC(F)(F)c1ccc(-c2ccn[nH]2)cc1 + C (methane) ⇌ Cc1ccc(-c2ccn[nH]2)cc1 + FC(F)F (fluoroform)", "type": "exchange of groups with methane", "reaction_enthalpy_kj_per_mol": 20.2, "gibbs_energy_of_reaction_kj_per_mol": 9.6}
{"reaction": "FC(F)(F)c1ccc(-c2ccn[nH]2)cc1 + O[N+](=O)[O-] (nitric acid) ⇌ O=[N+]([O-])c1cc(C(F)(F)F)ccc1-c1ccn[nH]1 + O (water)", "type": "nitration of the aromatic ring with nitric acid", "reaction_enthalpy_kj_per_mol": -100.9, "gibbs_energy_of_reaction_kj_per_mol": -93.1}
{"reaction": "FC(F)(F)c1ccc(-c2ccn[nH]2)cc1 + ClCl (chlorine) ⇌ FC(F)(F)c1ccc(-c2[nH]ncc2Cl)cc1 + Cl (hydrogen chloride)", "type": "chlorination of the aromatic ring", "reaction_enthalpy_kj_per_mol": -107.8, "gibbs_energy_of_reaction_kj_per_mol": -104.5}
{"reaction": "FC(F)(F)c1ccc(-c2ccn[nH]2)cc1 + ClCl (chlorine) ⇌ FC(F)(F)c1ccc(-c2ccn[nH]2)c(Cl)c1 + Cl (hydrogen chloride)", "type": "chlorination of the aromatic ring", "reaction_enthalpy_kj_per_mol": -114.0, "gibbs_energy_of_reaction_kj_per_mol": -110.3}
{"reaction": "FC(F)(F)c1ccc(-c2ccn[nH]2)cc1 + O[N+](=O)[O-] (nitric acid) ⇌ O=[N+]([O-])c1cc(-c2ccc(C(F)(F)F)cc2)[nH]n1 + O (water)", "type": "nitration of the aromatic ring with nitric acid", "reaction_enthalpy_kj_per_mol": -108.0, "gibbs_energy_of_reaction_kj_per_mol": -101.3}
{"reaction": "FC(F)(F)c1ccn[nH]1 + ClCl (chlorine) ⇌ FC(F)(F)c1cc(Cl)n[nH]1 + Cl (hydrogen chloride)", "type": "chlorination of the aromatic ring", "reaction_enthalpy_kj_per_mol": -111.0, "gibbs_energy_of_reaction_kj_per_mol": -109.0}
{"reaction": "FC(F)(F)c1ccn[nH]1 + O[N+](=O)[O-] (nitric acid) ⇌ O=[N+]([O-])c1cc(C(F)(F)F)[nH]n1 + O (water)", "type": "nitration of the aromatic ring with nitric acid", "reaction_enthalpy_kj_per_mol": -100.6, "gibbs_energy_of_reaction_kj_per_mol": -95.3}
{"reaction": "FC(F)(F)c1ccn[nH]1 + ClCl (chlorine) ⇌ FC(F)(F)c1[nH]ncc1Cl + Cl (hydrogen chloride)", "type": "chlorination of the aromatic ring", "reaction_enthalpy_kj_per_mol": -101.6, "gibbs_energy_of_reaction_kj_per_mol": -99.1}
{"reaction": "FC(F)(F)c1ccn[nH]1 + O[N+](=O)[O-] (nitric acid) ⇌ O=[N+]([O-])c1cn[nH]c1C(F)(F)F + O (water)", "type": "nitration of the aromatic ring with nitric acid", "reaction_enthalpy_kj_per_mol": -97.1, "gibbs_energy_of_reaction_kj_per_mol": -89.8}
{"reaction": "FC(F)(F)c1ccn[nH]1 + C (methane) ⇌ Cc1ccn[nH]1 + FC(F)F (fluoroform)", "type": "exchange of groups with methane", "reaction_enthalpy_kj_per_mol": 6.5, "gibbs_energy_of_reaction_kj_per_mol": -2.7}